# Calculated tautomeric equilibria (isolated molecules, 298.15 K, ±0.5 kcal/mol)

tautomer A: tautomer B | ΔH (A to B) (kcal/mol) | ΔG (A to B) (kcal/mol)
COC(O)=C1C=NC([N+](=O)[O-])=N1: COC(=O)c1c[nH]c([N+](=O)[O-])n1 | -22.6 | -22.7
COC(=O)c1cnc([N+](=O)[O-])[nH]1: COC(=O)c1c[nH]c([N+](=O)[O-])n1 | 1.7 | 1.8
COC(=O)C1C=NC([N+](=O)[O-])=N1: COC(=O)c1c[nH]c([N+](=O)[O-])n1 | -25.6 | -25.0
COC(=O)c1ncc(Br)[nH]1: COC(=O)c1nc(Br)c[nH]1 | -1.4 | -1.4
COC(O)=C1N=CC(Br)=N1: COC(=O)c1nc(Br)c[nH]1 | -20.9 | -21.5
COC(=O)C1N=CC(Br)=N1: COC(=O)c1nc(Br)c[nH]1 | -20.2 | -19.9